Calculated geometry and vibrations (gas phase, Å, at the energy minimum):

CN(C)/N=C/C=C\S(C)(=O)=O, C6H12N2O2S:

23
C6H12N2O2S
C 1.3079 -0.4422 -2.3386
N 0.6025 0.8213 -2.3025
C 1.1074 1.8688 -3.1674
N 0.1290 1.2893 -1.1413
C 0.0449 0.4982 -0.1157
C -0.5364 1.0764 1.0716
C -0.7540 0.5058 2.2705
S -0.3674 -1.1388 2.7227
C -1.9259 -1.9672 2.6231
O 0.0232 -1.1180 4.1015
O 0.4955 -1.7348 1.7414
H 2.1590 -0.4481 -1.6477
H 0.6421 -1.2614 -2.0727
H 1.6657 -0.6019 -3.3515
H 0.4606 2.7337 -3.0636
H 2.1304 2.1559 -2.9021
H 1.0934 1.5242 -4.1990
H 0.3782 -0.5294 -0.1074
H -0.8228 2.1164 0.9604
H -1.1871 1.0680 3.0861
H -1.7432 -2.9867 2.9567
H -2.6344 -1.4748 3.2831
H -2.2687 -1.9545 1.5925

Harmonic vibrations (cm^-1): 20, 54, 87, 116, 182, 198, 215, 223, 232, 259, 279, 343, 348, 380, 441, 450, 500, 548, 576, 655, 728, 758, 812, 865, 922, 974, 976, 1004, 1067, 1093, 1117, 1120, 1159, 1172, 1244, 1304, 1332, 1349, 1357, 1366, 1415, 1443, 1460, 1462, 1464, 1493, 1495, 1515, 1523, 1585, 1647, 2995, 3002, 3058, 3093, 3102, 3148, 3162, 3163, 3163, 3174, 3198, 3210
Zero-point energy: 116.9 kcal/mol
Entropy at 298.15 K (vibrations below 60 cm^-1 counted as 60): 463.8 J/(mol K)
Rotational constants (GHz): 2.509, 0.401, 0.377

CN(C)/N=C\C=C\S(C)(=O)=O, C6H12N2O2S:

23
C6H12N2O2S
C -2.1717 -1.5750 2.5774
N -1.1629 -0.9505 1.7312
C -0.1368 -0.3253 2.5669
N -0.6049 -1.9669 0.9259
C 0.0929 -1.5642 -0.0739
C 0.2724 -0.1822 -0.5011
C 1.1759 0.1662 -1.4225
S 1.3776 1.8514 -1.8716
C 0.7745 1.9125 -3.5298
O 0.5066 2.6434 -1.0552
O 2.7855 2.1155 -1.9071
H -1.7317 -2.3138 3.2559
H -2.6627 -0.7975 3.1583
H -2.9088 -2.0660 1.9498
H 0.6142 0.1677 1.9573
H -0.6195 0.4240 3.1899
H 0.3540 -1.0648 3.2110
H 0.5476 -2.3477 -0.6692
H -0.3692 0.5732 -0.0655
H 1.8679 -0.5256 -1.8859
H -0.2866 1.6817 -3.5310
H 0.9475 2.9313 -3.8701
H 1.3380 1.2125 -4.1408

Harmonic vibrations (cm^-1): 30, 64, 67, 94, 164, 206, 209, 224, 245, 258, 311, 322, 355, 373, 425, 432, 503, 536, 563, 696, 762, 816, 817, 848, 928, 974, 983, 1007, 1030, 1050, 1120, 1138, 1174, 1178, 1219, 1256, 1275, 1294, 1353, 1369, 1380, 1440, 1461, 1462, 1468, 1490, 1501, 1505, 1519, 1617, 1664, 2991, 3002, 3059, 3107, 3110, 3152, 3155, 3160, 3163, 3176, 3184, 3193
Zero-point energy: 116.7 kcal/mol
Entropy at 298.15 K (vibrations below 60 cm^-1 counted as 60): 467.6 J/(mol K)
Rotational constants (GHz): 2.378, 0.397, 0.382

C=C[C@H](OC/C=C\C1CCC1)B(O)O, C10H17BO3:

31
C10H17BO3
C 0.1605 1.4143 -2.0880
C -0.6676 1.9801 -1.2111
C -0.4590 1.9813 0.2729
O -1.6545 1.5821 0.9600
C -1.9391 0.1887 0.8400
C -1.0548 -0.6260 1.7313
C -0.0968 -1.4733 1.3391
C 0.3125 -1.8028 -0.0512
C 1.8303 -1.8540 -0.3657
C 1.5552 -3.0562 -1.2925
C 0.2417 -3.2822 -0.5153
B -0.0902 3.4179 0.8502
O 0.9862 4.0781 0.3515
O -0.8410 3.9606 1.8408
H -0.0108 1.4861 -3.1522
H 1.0460 0.8849 -1.7595
H -1.5490 2.5078 -1.5609
H 0.3588 1.2899 0.5180
H -1.8584 -0.1168 -0.2046
H -2.9791 0.0814 1.1454
H -1.2129 -0.4807 2.7939
H 0.4619 -1.9937 2.1130
H -0.1872 -1.1685 -0.7827
H 2.2941 -0.9640 -0.7868
H 2.3889 -2.1608 0.5194
H 2.2836 -3.8631 -1.3126
H 1.3571 -2.7287 -2.3120
H 0.3951 -3.9535 0.3302
H -0.6439 -3.5947 -1.0642
H 1.1208 4.9211 0.7898
H -1.5483 3.3448 2.0636

Harmonic vibrations (cm^-1): 14, 37, 50, 68, 74, 92, 117, 155, 183, 211, 252, 293, 324, 365, 374, 394, 460, 494, 520, 553, 595, 640, 645, 667, 690, 768, 789, 799, 849, 912, 936, 939, 945, 952, 964, 981, 1006, 1013, 1023, 1028, 1040, 1057, 1078, 1102, 1108, 1150, 1186, 1204, 1236, 1247, 1257, 1260, 1272, 1284, 1286, 1301, 1318, 1326, 1346, 1386, 1406, 1455, 1456, 1460, 1482, 1492, 1508, 1517, 1685, 1705, 2988, 3049, 3052, 3056, 3068, 3082, 3102, 3112, 3118, 3121, 3133, 3140, 3150, 3159, 3234, 3786, 3857
Zero-point energy: 165.8 kcal/mol
Entropy at 298.15 K (vibrations below 60 cm^-1 counted as 60): 520.1 J/(mol K)
Rotational constants (GHz): 1.109, 0.359, 0.317

C[Si](C)(C)/N=C/C=C\C(=O)O, C7H13NO2Si:

24
C7H13NO2Si
C 0.0723 -2.4048 1.0575
Si 0.1413 -0.5664 1.3047
C -1.3296 0.0553 2.2509
C 1.7371 -0.0526 2.1192
N 0.0078 0.1424 -0.3067
C 0.8770 0.8992 -0.8481
C 0.7675 1.4900 -2.1895
C -0.2101 1.4062 -3.1115
C -1.5349 0.7044 -3.1355
O -2.2225 0.8226 -4.1221
O -1.9176 -0.0168 -2.0951
H 0.0902 -2.9240 2.0167
H -0.8414 -2.6904 0.5360
H 0.9201 -2.7568 0.4691
H -1.2855 1.1368 2.3821
H -2.2547 -0.1821 1.7252
H -1.3760 -0.4018 3.2402
H 2.6086 -0.3767 1.5488
H 1.8093 -0.5055 3.1094
H 1.7972 1.0287 2.2502
H 1.8016 1.1671 -0.3249
H 1.6254 2.0912 -2.4664
H -0.0549 1.9408 -4.0388
H -1.2281 -0.0070 -1.3714

Harmonic vibrations (cm^-1): 21, 53, 76, 94, 144, 148, 163, 169, 176, 193, 198, 238, 282, 303, 359, 390, 479, 570, 633, 648, 680, 695, 711, 718, 771, 777, 842, 843, 870, 870, 879, 941, 980, 998, 1019, 1028, 1236, 1292, 1295, 1300, 1341, 1415, 1442, 1456, 1459, 1460, 1467, 1470, 1477, 1515, 1649, 1700, 1786, 2996, 3027, 3030, 3032, 3033, 3110, 3112, 3116, 3118, 3121, 3122, 3161, 3194
Zero-point energy: 119.9 kcal/mol
Entropy at 298.15 K (vibrations below 60 cm^-1 counted as 60): 494.8 J/(mol K)
Rotational constants (GHz): 1.719, 0.481, 0.426

C[Si](C)(C)/N=C\C=C/C(=O)O, C7H13NO2Si:

24
C7H13NO2Si
C -1.9698 1.1577 0.9220
Si -1.5991 -0.5648 0.3001
C -2.7460 -1.7737 1.1202
C -1.8027 -0.6705 -1.5539
N 0.0184 -1.0473 0.7624
C 1.1601 -0.5588 0.4869
C 1.3790 0.6284 -0.3601
C 2.5544 1.1904 -0.6874
C 3.8867 0.7204 -0.2480
O 4.1362 -0.2029 0.4846
O 4.8525 1.4916 -0.7926
H -3.0273 1.3908 0.7854
H -1.7487 1.2348 1.9874
H -1.3913 1.9239 0.4054
H -3.7888 -1.5643 0.8774
H -2.5200 -2.7926 0.8048
H -2.6340 -1.7312 2.2041
H -1.5148 -1.6581 -1.9167
H -1.1992 0.0679 -2.0825
H -2.8460 -0.5066 -1.8298
H 2.0564 -1.0255 0.8880
H 0.4848 1.0907 -0.7611
H 2.5681 2.0623 -1.3256
H 5.6912 1.1375 -0.4710

Harmonic vibrations (cm^-1): 22, 26, 43, 79, 135, 143, 150, 160, 171, 172, 213, 229, 251, 293, 315, 427, 457, 594, 596, 607, 676, 686, 689, 702, 704, 754, 774, 782, 844, 865, 867, 875, 884, 988, 1017, 1089, 1170, 1250, 1290, 1291, 1297, 1335, 1395, 1455, 1458, 1459, 1460, 1468, 1470, 1476, 1661, 1690, 1801, 3028, 3028, 3031, 3109, 3110, 3115, 3115, 3116, 3119, 3129, 3171, 3203, 3773
Zero-point energy: 119.7 kcal/mol
Entropy at 298.15 K (vibrations below 60 cm^-1 counted as 60): 505.1 J/(mol K)
Rotational constants (GHz): 2.325, 0.368, 0.354

C[Si](C)(C)/N=C\C=C\C(=O)O, C7H13NO2Si:

24
C7H13NO2Si
C 0.9804 1.6727 -1.2068
Si 1.5793 0.6534 0.2375
C 3.0786 1.4513 0.9890
C 1.9894 -1.0906 -0.2856
N 0.3605 0.6302 1.4998
C -0.8281 0.1872 1.4709
C -1.5092 -0.4409 0.3313
C -2.7741 -0.8688 0.4176
C -3.4325 -1.4972 -0.7462
O -2.9292 -1.6756 -1.8259
O -4.6980 -1.8596 -0.4568
H 0.1453 1.2041 -1.7280
H 1.7852 1.8150 -1.9300
H 0.6562 2.6592 -0.8730
H 2.8481 2.4616 1.3279
H 3.8973 1.5120 0.2705
H 3.4248 0.8829 1.8525
H 1.1612 -1.5752 -0.8031
H 2.8478 -1.0914 -0.9596
H 2.2478 -1.7016 0.5802
H -1.4461 0.2632 2.3727
H -0.9779 -0.5621 -0.6044
H -3.3493 -0.7710 1.3282
H -5.0576 -2.2591 -1.2587

Harmonic vibrations (cm^-1): 25, 38, 56, 116, 132, 138, 150, 154, 173, 180, 197, 220, 231, 255, 333, 424, 428, 595, 602, 614, 652, 678, 697, 704, 706, 725, 775, 778, 865, 867, 877, 878, 952, 976, 1010, 1120, 1169, 1255, 1291, 1292, 1297, 1312, 1382, 1426, 1455, 1459, 1460, 1468, 1470, 1477, 1675, 1700, 1801, 3016, 3029, 3029, 3031, 3110, 3110, 3116, 3117, 3118, 3120, 3190, 3196, 3775
Zero-point energy: 119.6 kcal/mol
Entropy at 298.15 K (vibrations below 60 cm^-1 counted as 60): 505.0 J/(mol K)
Rotational constants (GHz): 2.120, 0.381, 0.361